**Reaction energies, computed (gas phase, 298.15 K, from a machine-learned potential, ±0.7 kcal/mol)**

reaction                                                                              type                                reaction enthalpy (kcal/mol)
CC(=O)NCOC(=O)CP(C)(C)=O + C (methane) → CC (ethane) + CP(C)(=O)CC(=O)OCNC=O          exchange of groups with methane     11.8
CC(=O)OCC(=O)OCBr + ClCl (chlorine) → CC(=O)OCC(=O)OC(Cl)Br + Cl (hydrogen chloride)  chlorination of a saturated carbon  -24.2
CC(=O)OCC(=O)OCC(=O)O + C (methane) → CC (ethane) + O=COCC(=O)OCC(=O)O                exchange of groups with methane     10.6